**Electron affinities of radicals (computed, gas phase, 298.15 K, ±3 kJ/mol)**

| radical | anion | electron affinity (kJ/mol) |
| --- | --- | --- |
| C=CC(OC=CC[NH])N(C)C | C=CC(OC=CC[NH-])N(C)C | 86 |
| C=CC1([NH])CCC2CCOC2CC1 | C=CC1([NH-])CCC2CCOC2CC1 | 124 |
| CN([CH]C(=O)Oc1ccccc1)c1ncccc1Oc1ccco1 | CN([CH-]C(=O)Oc1ccccc1)c1ncccc1Oc1ccco1 | 201 |
| [O]N=Cc1ccc(C(=O)Nc2ncc[nH]2)c2cnnnc12 | O=C(Nc1ncc[nH]1)c1ccc(C=N[O-])c2nnncc12 | 277 |
| O=C(NC1=NC=C[N]1)c1ccc(C=NO)c2nnncc12 | O=C(Nc1ncc[n-]1)c1ccc(C=NO)c2nnncc12 | 313 |
| O=C([N]c1ncc[nH]1)c1ccc(C=NO)c2nnncc12 | O=C([N-]c1ncc[nH]1)c1ccc(C=NO)c2nnncc12 | 336 |